Computed electron affinities of radicals (isolated molecules, 298.15 K, ±0.5 kcal/mol)

radical                anion                   electron affinity (kcal/mol)
[CH2]C(=O)C=Cc1ccccc1  [CH2-]C(=O)C=Cc1ccccc1  49.8